Calculated conformers (isolated molecules, atoms numbered as in the SMILES, hydrogens last, ±0.4 kJ/mol)

O=C(O)CNS(=O)(=O)c1cccc(C2CC2)c1

| conformer | shape | relative energy (kJ/mol) |
| --- | --- | --- |
| 1 | O1-C2-O3-H18 0°; O1-C2-C4-N5 -14°; C2-C4-N5-S6 -95°; C4-N5-S6-O7 -53°; N5-S6-C9-C10 -95° | 0.0 |
| 2 | O1-C2-O3-H18 1°; O1-C2-C4-N5 16°; C2-C4-N5-S6 94°; C4-N5-S6-O7 -175°; N5-S6-C9-C10 -85° | 0.5 |
| 3 | O1-C2-O3-H18 -1°; O1-C2-C4-N5 -12°; C2-C4-N5-S6 158°; C4-N5-S6-O7 -179°; N5-S6-C9-C10 -81° | 3.6 |
| 4 | O1-C2-O3-H18 2°; O1-C2-C4-N5 -155°; C2-C4-N5-S6 86°; C4-N5-S6-O7 -180°; N5-S6-C9-C10 90° | 6.6 |
| 5 | O1-C2-O3-H18 -1°; O1-C2-C4-N5 -10°; C2-C4-N5-S6 153°; C4-N5-S6-O7 -28°; N5-S6-C9-C10 -106° | 6.7 |

O=C(O)CNS(=O)(=O)c1cccc(CO)c1

| conformer | shape | relative energy (kJ/mol) |
| --- | --- | --- |
| 1 | O1-C2-O3-H17 -9°; O1-C2-C4-N5 38°; C2-C4-N5-S6 93°; C4-N5-S6-O7 -161°; N5-S6-C9-C10 114°; hydrogen bond O3-H···O15 2.09 Å; hydrogen bond O15-H···O1 2.02 Å | 0.0 |
| 2 | O1-C2-O3-H17 0°; O1-C2-C4-N5 14°; C2-C4-N5-S6 95°; C4-N5-S6-O7 -174°; N5-S6-C9-C10 95° | 9.9 |
| 3 | O1-C2-O3-H17 -3°; O1-C2-C4-N5 156°; C2-C4-N5-S6 -85°; C4-N5-S6-O7 -50°; N5-S6-C9-C10 -88° | 16.1 |
| 4 | O1-C2-O3-H17 1°; O1-C2-C4-N5 8°; C2-C4-N5-S6 -151°; C4-N5-S6-O7 27°; N5-S6-C9-C10 -74° | 17.2 |
| 5 | O1-C2-O3-H17 1°; O1-C2-C4-N5 9°; C2-C4-N5-S6 -153°; C4-N5-S6-O7 26°; N5-S6-C9-C10 -87° | 17.7 |

O=C(O)CNS(=O)(=O)c1cccc(Cl)c1

| conformer | shape | relative energy (kJ/mol) |
| --- | --- | --- |
| 1 | O1-C2-O3-H16 2°; O1-C2-C4-N5 -153°; C2-C4-N5-S6 85°; C4-N5-S6-O7 49°; N5-S6-C9-C10 90° | 0.0 |
| 2 | O1-C2-O3-H16 -1°; O1-C2-C4-N5 -8°; C2-C4-N5-S6 152°; C4-N5-S6-O7 -157°; N5-S6-C9-C10 81° | 0.4 |
| 3 | O1-C2-O3-H16 1°; O1-C2-C4-N5 -154°; C2-C4-N5-S6 85°; C4-N5-S6-O7 49°; N5-S6-C9-C10 -88° | 1.2 |
| 4 | O1-C2-O3-H16 0°; O1-C2-C4-N5 18°; C2-C4-N5-S6 84°; C4-N5-S6-O7 -23°; N5-S6-C9-C10 -108° | 2.4 |

O=C(O)CNS(=O)(=O)c1cccc(S)c1

| conformer | shape | relative energy (kJ/mol) |
| --- | --- | --- |
| 1 | O1-C2-O3-H16 2°; O1-C2-C4-N5 -148°; C2-C4-N5-S6 84°; C4-N5-S6-O7 46°; N5-S6-C9-C10 -95° | 0.0 |
| 2 | O1-C2-O3-H16 -2°; O1-C2-C4-N5 154°; C2-C4-N5-S6 -85°; C4-N5-S6-O7 -49°; N5-S6-C9-C10 -90° | 2.8 |
| 3 | O1-C2-O3-H16 0°; O1-C2-C4-N5 -18°; C2-C4-N5-S6 -86°; C4-N5-S6-O7 25°; N5-S6-C9-C10 -71° | 4.4 |
| 4 | O1-C2-O3-H16 -1°; O1-C2-C4-N5 19°; C2-C4-N5-S6 86°; C4-N5-S6-O7 -158°; N5-S6-C9-C10 -104° | 4.5 |

O=C(O)CNS(=O)(=O)c1cccc([N+](=O)[O-])c1

| conformer | shape | relative energy (kJ/mol) |
| --- | --- | --- |
| 1 | O1-C2-O3-H18 0°; O1-C2-C4-N5 153°; C2-C4-N5-S6 -86°; C4-N5-S6-O7 -48°; N5-S6-C9-C10 -91° | 0.0 |
| 2 | O1-C2-O3-H18 -1°; O1-C2-C4-N5 -8°; C2-C4-N5-S6 150°; C4-N5-S6-O7 -156°; N5-S6-C9-C10 -108° | 0.1 |
| 3 | O1-C2-O3-H18 0°; O1-C2-C4-N5 -17°; C2-C4-N5-S6 -86°; C4-N5-S6-O7 19°; N5-S6-C9-C10 -81° | 1.4 |
| 4 | O1-C2-O3-H18 0°; O1-C2-C4-N5 17°; C2-C4-N5-S6 84°; C4-N5-S6-O7 -155°; N5-S6-C9-C10 -112° | 1.7 |
| 5 | O1-C2-O3-H18 -3°; O1-C2-C4-N5 156°; C2-C4-N5-S6 -72°; C4-N5-S6-O7 155°; N5-S6-C9-C10 -81° | 6.3 |

O=C(O)c1cccc(S(=O)(=O)NCF)c1

| conformer | shape | relative energy (kJ/mol) |
| --- | --- | --- |
| 1 | O1-C2-O3-H16 0°; O1-C2-C4-C5 -1°; C7-C8-S9-O10 -23°; C8-S9-N12-C13 -75°; S9-N12-C13-F14 79° | 0.0 |
| 2 | O1-C2-O3-H16 0°; O1-C2-C4-C5 0°; C7-C8-S9-O10 21°; C8-S9-N12-C13 -74°; S9-N12-C13-F14 81° | 0.2 |
| 3 | O1-C2-O3-H16 0°; O1-C2-C4-C5 177°; C7-C8-S9-O10 20°; C8-S9-N12-C13 75°; S9-N12-C13-F14 -78° | 0.7 |
| 4 | O1-C2-O3-H16 0°; O1-C2-C4-C5 -179°; C7-C8-S9-O10 23°; C8-S9-N12-C13 -73°; S9-N12-C13-F14 81° | 1.4 |